Electron affinities of radicals (calculated, gas phase, 298.15 K, machine-learned potential, ±0.02 eV):

| radical | anion | electron affinity (eV) |
| --- | --- | --- |
| CP(C)C1=C(OC(F)(F)F)[N]N=C1 | CP(C)c1cn[n-]c1OC(F)(F)F | 3.383 |